Reaction enthalpies from bond strengths, computed (isolated molecules, 298.15 K, bond dissociation enthalpies in kcal/mol, machine-learned potential, ±0.5 kcal/mol):

COC1CCC(C#N)C1 + methane (C) -> dimethyl ether (COC) + cyanocyclopentane (N#CC1CCCC1)
Broken: O-C in COC1CCC(C#N)C1 84.4, C-H in methane (C) 104.7
Formed: O-C in dimethyl ether (COC) 83.5, C-H in cyanocyclopentane (N#CC1CCCC1) 96.5
ΔH = 189.1 - 180.0 = 9.1 kcal/mol

COC1CCC(CO)C1 + hydrogen ([H][H]) -> hydroxymethylcyclopentane (OCC1CCCC1) + methanol (CO)
Broken: C-O in COC1CCC(CO)C1 86.6, H-H in hydrogen ([H][H]) 104.1
Formed: C-H in hydroxymethylcyclopentane (OCC1CCCC1) 96.2, O-H in methanol (CO) 104.7
ΔH = 190.7 - 200.9 = -10.2 kcal/mol

COC1CCC(F)C1 + water (O) -> COC1CCC(F)C1O + hydrogen ([H][H])
Broken: C-H in COC1CCC(F)C1 99.5, O-H in water (O) 118.6
Formed: C-O in COC1CCC(F)C1O 95.3, H-H in hydrogen ([H][H]) 104.1
ΔH = 218.1 - 199.4 = 18.7 kcal/mol

methoxycyclopentane (COC1CCCC1) + bromine (BrBr) -> COC1CCC(Br)C1 + hydrogen bromide (Br)
Broken: C-H in methoxycyclopentane (COC1CCCC1) 96.1, Br-Br in bromine (BrBr) 46.0
Formed: C-Br in COC1CCC(Br)C1 69.6, H-Br in hydrogen bromide (Br) 87.2
ΔH = 142.1 - 156.8 = -14.7 kcal/mol

fluoromethylcyclopentane (FCC1CCCC1) + hydrogen peroxide (OO) -> water (O) + OC1(CF)CCCC1
Broken: H-C in fluoromethylcyclopentane (FCC1CCCC1) 95.1, O-O in hydrogen peroxide (OO) 50.1
Formed: H-O in water (O) 118.6, C-O in OC1(CF)CCCC1 94.8
ΔH = 145.2 - 213.4 = -68.2 kcal/mol